Computed geometry and vibrations (isolated molecules, Å, at the energy minimum)

CN(C)[C@H](Cl)[C@H](CO)[Si@](C)(C[Si](C)(C)C)C(=O)c1nnno1, C12H25ClN4O3Si2

Frequencies (harmonic, cm-1): 14, 36, 41, 46, 50, 62, 68, 81, 99, 106, 124, 130, 136, 141, 159, 168, 176, 180, 184, 196, 204, 207, 208, 214, 216, 229, 238, 246, 246, 260, 273, 287, 305, 331, 349, 420, 431, 466, 480, 502, 554, 580, 593, 612, 645, 678, 689, 697, 701, 704, 706, 713, 740, 756, 764, 777, 804, 809, 829, 858, 862, 867, 879, 921, 925, 970, 990, 1037, 1046, 1053, 1073, 1080, 1094, 1100, 1121, 1142, 1165, 1187, 1220, 1234, 1259, 1279, 1285, 1290, 1295, 1313, 1361, 1363, 1396, 1406, 1410, 1417, 1436, 1445, 1457, 1460, 1462, 1466, 1469, 1474, 1475, 1481, 1486, 1491, 1505, 1509, 1514, 1528, 1541, 1694, 3003, 3010, 3010, 3023, 3024, 3025, 3031, 3039, 3055, 3065, 3090, 3100, 3102, 3104, 3107, 3107, 3108, 3113, 3117, 3121, 3129, 3129, 3142, 3147, 3828
Zero-point energy: 234.7 kcal/mol
Entropy at 298.15 K (vibrations below 60 cm^-1 counted as 60): 771.6 J/(mol K)
Rotational constants (GHz): 0.264, 0.178, 0.137

47
CN(C)[C@H](Cl)[C@H](CO)[Si@](C)(C[Si](C)(C)C)C(=O)c1nnno1
H -2.48 -3.24 2.89
O 1.00 4.17 3.05
C -2.13 -2.20 2.88
H 1.10 -2.79 2.43
C -1.94 -2.27 -0.13
N 0.78 2.91 4.78
N -0.63 0.62 -3.11
C -1.99 0.34 -3.54
C 1.79 -0.28 -1.86
C -0.50 -0.07 1.53
H 2.65 -1.17 0.89
N 0.84 4.12 4.45
C 1.22 2.50 1.24
H -2.75 -1.56 -0.30
Si -0.99 -1.89 1.44
H 0.16 -4.05 1.64
H 2.80 -0.25 -1.46
H -0.33 0.12 2.60
H 0.99 1.87 -3.60
H 2.62 -0.16 2.35
C 0.49 -3.02 1.55
O 1.29 -1.59 -1.60
H 1.85 -0.12 -2.94
H -1.38 0.52 1.26
C 2.58 -0.14 1.26
H -2.39 -3.26 -0.05
H -0.07 1.42 -4.94
H 0.60 -1.76 -2.25
C -0.05 1.70 -3.89
C -0.50 0.73 -1.72
H -2.65 1.20 -3.41
H -1.29 -2.28 -1.01
H -2.39 -0.49 -2.96
H -0.60 2.64 -3.76
H -3.00 -1.55 2.85
H 3.45 0.42 0.90
H -1.06 -0.07 -1.26
Cl -1.39 2.25 -1.02
C 1.01 2.90 2.68
N 0.88 2.08 3.68
Si 0.99 0.65 0.70
H -1.62 -2.02 3.83
H 1.12 -2.93 0.66
O 1.61 3.36 0.47
H 1.36 1.77 -1.42
C 0.93 0.79 -1.19
H -1.99 0.06 -4.59

CN(C)[C@H](Cl)[C@@H](CO)[Si@](C)(C[Si](C)(C)C)C(=O)c1nnno1, C12H25ClN4O3Si2

Frequencies (harmonic, cm-1): 21, 26, 35, 50, 55, 64, 71, 92, 102, 115, 124, 130, 140, 148, 156, 164, 168, 175, 182, 189, 199, 204, 208, 209, 213, 217, 221, 234, 242, 248, 261, 295, 296, 364, 397, 425, 434, 458, 499, 508, 522, 557, 590, 615, 631, 661, 676, 687, 690, 702, 703, 709, 745, 757, 764, 785, 796, 811, 826, 845, 861, 866, 878, 914, 931, 972, 1019, 1044, 1050, 1063, 1072, 1081, 1088, 1089, 1118, 1137, 1147, 1188, 1204, 1231, 1282, 1289, 1290, 1296, 1300, 1324, 1350, 1370, 1393, 1394, 1420, 1421, 1448, 1450, 1454, 1457, 1461, 1462, 1463, 1472, 1474, 1479, 1479, 1490, 1502, 1504, 1507, 1526, 1544, 1689, 3005, 3009, 3012, 3020, 3021, 3026, 3028, 3033, 3066, 3072, 3075, 3097, 3099, 3104, 3104, 3104, 3107, 3111, 3112, 3115, 3118, 3120, 3135, 3151, 3796
Zero-point energy: 234.4 kcal/mol
Entropy at 298.15 K (vibrations below 60 cm^-1 counted as 60): 771.0 J/(mol K)
Rotational constants (GHz): 0.283, 0.185, 0.137

47
CN(C)[C@H](Cl)[C@@H](CO)[Si@](C)(C[Si](C)(C)C)C(=O)c1nnno1
H -1.18 -0.17 3.25
H 1.04 -0.94 -4.41
H 2.56 0.81 1.33
H -2.23 0.12 -2.36
C 0.31 -1.66 0.74
C 2.45 0.55 0.28
Si 0.55 -1.83 2.60
O 1.34 -1.58 -3.76
C -0.38 -3.34 3.17
O -2.68 2.27 0.78
H -0.20 3.69 -1.68
O 0.09 2.46 0.92
H 2.95 -1.16 2.67
C 1.66 -0.87 -2.58
H -0.04 -0.45 4.56
H -0.74 -1.87 0.52
C -1.06 3.26 -2.18
H 1.02 1.91 -2.18
H 2.46 -0.15 -2.76
H -1.96 3.62 -1.68
C -0.39 1.40 0.56
H 2.05 -1.62 -1.90
C -1.88 1.23 0.62
Si 0.73 -0.05 -0.07
C -2.22 1.18 -2.57
Cl 0.38 1.32 -4.35
H -2.32 1.33 -3.65
H 2.78 -2.90 2.48
N -2.52 0.10 0.52
C -0.12 -0.32 3.48
C 2.37 -2.03 2.98
H -0.42 -0.79 -2.12
H -1.08 3.57 -3.23
H -0.02 -4.24 2.67
H 0.90 -2.45 0.25
H 2.52 -2.17 4.05
H -3.09 1.63 -2.08
C 0.45 -0.16 -1.95
N -3.85 0.46 0.63
N -3.98 1.69 0.78
H -0.26 -3.50 4.25
H 0.41 0.59 3.22
N -1.02 1.81 -2.05
C 0.21 1.24 -2.47
H -1.45 -3.25 2.97
H 2.68 1.45 -0.30
H 3.19 -0.21 0.04

CN(C)C(F)(F)[C@](C)(N)OB(OCCO)c1cnc(F)s1, C10H17BF3N3O3S

Frequencies (harmonic, cm-1): 26, 36, 45, 47, 66, 80, 82, 116, 119, 129, 145, 180, 192, 203, 217, 218, 226, 233, 271, 276, 294, 305, 313, 335, 351, 372, 381, 396, 414, 435, 453, 496, 519, 533, 560, 578, 597, 620, 660, 671, 679, 732, 742, 769, 825, 894, 906, 923, 952, 974, 1003, 1037, 1046, 1077, 1080, 1089, 1104, 1126, 1142, 1158, 1172, 1192, 1208, 1234, 1244, 1259, 1265, 1270, 1279, 1309, 1317, 1352, 1355, 1359, 1377, 1407, 1426, 1447, 1468, 1481, 1492, 1494, 1496, 1500, 1511, 1512, 1525, 1535, 1536, 1584, 1661, 3011, 3016, 3023, 3059, 3063, 3080, 3112, 3112, 3136, 3146, 3161, 3170, 3182, 3239, 3503, 3596, 3865
Zero-point energy: 184.7 kcal/mol
Entropy at 298.15 K (vibrations below 60 cm^-1 counted as 60): 657.7 J/(mol K)
Rotational constants (GHz): 0.395, 0.189, 0.139

38
CN(C)C(F)(F)[C@](C)(N)OB(OCCO)c1cnc(F)s1
F 2.24 1.42 -0.90
H -2.33 -0.56 -1.25
H 2.45 0.54 2.25
C -0.07 0.98 1.96
N -0.51 -4.38 2.70
H 0.09 4.59 -1.22
H -1.15 1.28 -0.79
C -0.60 -3.66 1.53
H -3.26 -0.21 -3.45
C 0.91 3.90 -1.04
O 0.39 -0.31 -0.04
N 2.09 -0.03 1.49
H 1.40 3.68 -2.00
H -1.27 -4.01 0.76
C -0.62 2.07 -1.30
N 0.37 2.70 -0.42
H 1.63 4.38 -0.38
C 0.94 0.59 0.89
H -0.96 1.39 1.50
H -1.33 2.85 -1.58
C 0.16 -2.53 1.41
H -0.54 -2.31 -2.97
C -0.70 -1.60 -2.16
B 0.09 -1.63 0.14
O -2.32 -0.35 -3.32
F 0.67 -4.24 4.65
C -2.14 -1.14 -2.15
H 0.36 1.73 2.62
H -2.81 -2.01 -2.15
H -0.33 0.10 2.54
C 1.37 1.85 0.08
S 1.09 -2.36 2.87
H 2.83 -0.13 0.80
O -0.42 -2.29 -0.94
C 0.34 -3.79 3.45
F 2.15 2.58 0.93
H -0.04 -0.75 -2.29
H -0.17 1.66 -2.21

CN(C)C(F)(F)[C@]12CCO[C@H]1[C@H]2[Si](C)(C)C, C11H21F2NOSi

Frequencies (harmonic, cm-1): 24, 52, 65, 91, 110, 123, 148, 161, 169, 179, 197, 200, 208, 211, 213, 223, 230, 250, 255, 281, 304, 361, 403, 417, 479, 536, 547, 603, 616, 646, 678, 692, 696, 703, 709, 750, 775, 790, 842, 861, 865, 871, 882, 937, 948, 980, 1004, 1024, 1039, 1056, 1078, 1086, 1112, 1127, 1150, 1161, 1195, 1215, 1230, 1257, 1269, 1287, 1288, 1295, 1306, 1325, 1333, 1362, 1391, 1445, 1450, 1456, 1461, 1462, 1468, 1472, 1478, 1481, 1497, 1503, 1511, 1512, 1526, 1532, 2993, 3011, 3021, 3026, 3030, 3031, 3069, 3102, 3103, 3106, 3107, 3108, 3109, 3111, 3112, 3112, 3129, 3134, 3165, 3167, 3189
Zero-point energy: 194.5 kcal/mol
Entropy at 298.15 K (vibrations below 60 cm^-1 counted as 60): 584.2 J/(mol K)
Rotational constants (GHz): 0.736, 0.357, 0.301

37
CN(C)C(F)(F)[C@]12CCO[C@H]1[C@H]2[Si](C)(C)C
C -1.44 -1.30 -1.82
H -2.94 0.19 0.80
C 2.44 1.47 -0.28
H -0.16 -1.38 1.17
H -2.28 1.54 -0.12
C -2.41 1.14 0.88
F 2.11 -1.64 -1.95
Si -0.78 0.95 1.78
H -0.15 0.21 4.05
H 2.46 2.54 -0.09
H -1.60 -0.63 3.50
C 1.20 1.00 -1.05
H 0.36 1.68 -0.93
H 2.30 -1.29 1.11
H -0.71 -2.45 -4.08
H -1.71 1.04 4.07
H -0.37 -3.58 -2.76
C 0.91 -0.36 -0.42
H -2.12 -1.19 -2.67
H -1.79 -2.13 -1.20
C -0.05 -2.65 -3.24
C 0.23 -0.39 0.95
N -0.10 -1.51 -2.33
H 1.40 0.89 -2.11
H 0.21 3.07 0.89
H -1.49 -0.38 -1.23
H -3.06 1.83 1.43
C -1.09 0.33 3.51
H -0.58 3.30 2.44
F 0.81 -2.70 -0.57
O 2.41 0.81 0.99
C 0.05 2.62 1.87
C 1.73 -0.41 0.83
H 0.96 -2.78 -3.62
H 3.35 1.17 -0.81
H 1.02 2.54 2.36
C 0.89 -1.54 -1.33

CN(C)C(F)(F)N(O)c1c(C(N)=O)nc([N+](=O)[O-])c2sccc12, C11H11F2N5O4S

Frequencies (harmonic, cm-1): 28, 36, 43, 58, 71, 90, 124, 138, 146, 164, 178, 190, 196, 211, 239, 246, 252, 278, 296, 351, 358, 366, 379, 402, 409, 424, 446, 464, 486, 514, 547, 585, 597, 603, 628, 651, 666, 678, 685, 720, 724, 765, 768, 795, 799, 828, 840, 849, 873, 927, 974, 1007, 1026, 1037, 1083, 1087, 1110, 1117, 1131, 1167, 1192, 1212, 1243, 1267, 1297, 1322, 1341, 1374, 1382, 1399, 1448, 1448, 1457, 1484, 1500, 1510, 1514, 1515, 1533, 1563, 1578, 1598, 1601, 1637, 1741, 2992, 3008, 3108, 3111, 3168, 3170, 3235, 3256, 3332, 3587, 3734
Zero-point energy: 149.7 kcal/mol
Entropy at 298.15 K (vibrations below 60 cm^-1 counted as 60): 623.7 J/(mol K)
Rotational constants (GHz): 0.394, 0.192, 0.143

34
CN(C)C(F)(F)N(O)c1c(C(N)=O)nc([N+](=O)[O-])c2sccc12
C 3.35 0.60 1.09
H 4.74 -1.56 0.49
H -1.42 -1.18 -4.46
C -3.26 0.33 -0.22
H 4.44 0.69 1.03
F 0.97 -1.13 1.32
C -0.76 -0.41 -2.72
N -1.70 -0.90 -3.54
N -4.73 0.23 -0.27
F 1.33 -1.73 -0.71
H 2.91 1.51 0.71
C -1.29 0.03 -1.38
N 2.96 -0.53 0.27
S -3.24 1.24 2.46
H 1.30 0.63 -2.06
N 0.90 0.50 -0.20
O -5.26 -0.16 -1.29
C -1.64 1.52 3.04
C -0.52 0.41 -0.27
H 3.49 -2.06 1.65
C -2.62 0.74 0.94
O 1.48 1.19 -1.27
H -2.66 -0.88 -3.26
N -2.64 -0.00 -1.32
H 3.39 -2.56 -0.05
H 0.39 1.35 2.32
H 3.08 0.46 2.14
C 1.58 -0.71 0.15
C -0.66 1.24 2.14
C -1.21 0.78 0.90
O -5.31 0.56 0.76
C 3.68 -1.75 0.62
H -1.51 1.88 4.05
O 0.42 -0.34 -3.05